Isomers (computed, isolated molecules, 298.15 K)

C11H15F4NO2 (±0.3 kcal/mol)

| isomer | relative enthalpy (kcal/mol) |
| --- | --- |
| F[C@H]1C[C@@H](OC(F)(F)F)[C@H]2COCC[C@]23N[C@@H]3C1 | 0.0 |
| F[C@H]1C[C@H]2N[C@@]23CCOC[C@H]3[C@@H](OC(F)(F)F)C1 | 20.8 |
| F[C@H]1C[C@H](OC(F)(F)F)[C@@H]2COCC[C@@]23N[C@H]3C1 | 2.4 |

C6H8O3 (±0.19 kcal/mol)

| isomer | relative enthalpy (kcal/mol) |
| --- | --- |
| COC(=O)[C@H]1C[C@@H]1C=O | 0.0 |
| COC(=O)[C@H]1C[C@H]1C=O | 2.1 |

C13H23N3O2 (±0.3 kcal/mol)

| isomer | relative enthalpy (kcal/mol) |
| --- | --- |
| C#CCCO[C@H]1C[C@H](NC)[C@@H]2N[C@H](N)[C@@H](C)[C@H]2O1 | 7.9 |
| C#CCCO[C@H]1C[C@H](NC)[C@@H]2N[C@@H](N)[C@H](C)[C@@H]2O1 | 0.0 |
| C#CCCO[C@H]1C[C@H](NC)[C@H]2N[C@@H](N)[C@@H](C)[C@H]2O1 | 2.5 |
| C#CCCO[C@H]1C[C@H](NC)[C@H]2N[C@H](N)[C@H](C)[C@H]2O1 | 4.6 |

C9H15NS (±0.2 kcal/mol)

| isomer | relative enthalpy (kcal/mol) |
| --- | --- |
| C1C[C@H]2CS[C@H]3CNC[C@@]23C1 | 6.3 |
| C1C[C@H]2CS[C@@H]3CNC[C@@]23C1 | 44.3 |
| C1C[C@H]2CS[C@H]3CNC[C@]23C1 | 12.7 |
| C1C[C@H]2CS[C@@H]3CNC[C@]23C1 | 0.0 |

C5H11BO6 (±0.5 kcal/mol)

| isomer | relative enthalpy (kcal/mol) |
| --- | --- |
| O=C(OCCCO)OCB(O)O | 0.0 |
| COC(CC(=O)O)(OC)B(O)O | 7.4 |

C6H5F2N3O (±0.5 kcal/mol)

| isomer | relative enthalpy (kcal/mol) |
| --- | --- |
| O=C(CC(F)F)c1ccnnn1 | 57.2 |
| CC(=O)Nc1cnnc(F)c1F | 32.7 |
| O=C(NC(F)F)c1cnccn1 | 3.0 |
| O=Cc1cnncc1NC(F)F | 35.8 |
| NC(=O)c1ncncc1C(F)F | 0.0 |
| C#CC(F)(F)c1ncn(CO)n1 | 68.8 |
| Nc1ccc(C(=O)C(F)F)nn1 | 34.0 |
| CC(=O)c1ncnc(C(F)F)n1 | 19.8 |

C4H6O3 (±0.3 kcal/mol)

| isomer | relative enthalpy (kcal/mol) |
| --- | --- |
| O=C1CC[C@H](O)O1 | 0.0 |
| O=CC1COOC1 | 88.0 |
| CC(=O)C(=O)CO | 21.1 |
| C/C=C/C(=O)OO | 69.2 |

C12H14F2N2O3 (±0.8 kcal/mol)

| isomer | relative enthalpy (kcal/mol) |
| --- | --- |
| CC(=O)[C@]1(O)CC[C@@H](O)c2nncc(C(F)F)c2C1 | 0.0 |
| COc1cc(C(F)F)cc(C(=O)NC2CC2)c1NO | 37.1 |